Reaction enthalpies from bond strengths, computed (isolated molecules, 298.15 K, bond dissociation enthalpies in kJ/mol, ±2 kJ/mol)

OCCc1nnn[nH]1 + ammonia, N → hydroxylamine, NO + CCc1nnn[nH]1
Broken: O-C in OCCc1nnn[nH]1 408, N-H in ammonia, N 449
Formed: O-N in hydroxylamine, NO 266, C-H in CCc1nnn[nH]1 425
ΔH = 857 - 691 = 166 kJ/mol